Geometry and vibrations of C=C/C=C(\C(=O)C=O)[N+](=O)[O-], C6H5NO4 (calculated, gas phase, Å, at the energy minimum)

Frequencies (harmonic, cm-1): 41, 73, 114, 122, 144, 167, 182, 221, 325, 366, 403, 426, 493, 540, 645, 717, 723, 793, 812, 958, 974, 979, 990, 1029, 1051, 1199, 1228, 1325, 1360, 1372, 1381, 1466, 1588, 1644, 1687, 1746, 1772, 3001, 3154, 3177, 3212, 3254
Zero-point energy: 280.3 kJ/mol
Entropy at 298.15 K (vibrations below 60 cm^-1 counted as 60): 431.7 J/(mol K)
Rotational constants (GHz): 1.506, 0.901, 0.658

16
C=C/C=C(\C(=O)C=O)[N+](=O)[O-]
C 2.560 1.032 -0.069
O 0.602 1.906 0.905
O 1.325 0.810 -2.494
N 0.609 -0.069 -2.022
H -1.321 -1.233 -0.834
C -1.396 -0.399 1.173
H -0.936 0.303 1.853
C -2.455 -1.128 1.550
C 0.211 0.139 -0.634
H -2.867 -1.044 2.544
C 1.049 1.125 0.095
O 0.198 -1.042 -2.627
C -0.851 -0.529 -0.159
H -2.929 -1.821 0.868
H 3.098 1.975 0.105
O 3.102 -0.026 -0.253